Geometry, computed (isolated molecules, Å, at the energy minimum)

23
C6H8N4O5
H 2.890 0.478 -1.403
C 2.198 0.072 -0.664
H 0.518 0.604 -1.892
H 1.079 -1.073 -2.095
H -2.024 2.300 -1.893
H -3.356 -0.023 1.659
H 2.130 -1.637 0.245
C 0.902 -0.271 -1.382
C 1.950 1.183 0.364
C -1.723 -0.973 0.993
C -1.300 -0.162 -0.052
O -1.489 1.522 -1.690
N -2.888 -0.913 1.694
H -2.874 -1.377 2.585
O 2.832 -1.043 -0.072
O -3.001 1.428 -0.034
C -2.006 0.994 -0.569
N 0.173 -1.762 0.333
H 3.051 0.159 1.451
N -0.108 -0.714 -0.431
O 2.592 1.012 1.518
O 1.251 2.130 0.133
N -0.797 -1.937 1.200

Structure: Nc1nnn(C[C@H](O)C(=O)O)c1C(=O)O

27
C10H8F3N5O
C -0.569 2.091 1.844
N -1.348 2.511 2.849
C 1.480 0.842 0.985
N -1.065 2.188 4.097
H 1.498 0.919 -1.749
H 2.345 0.353 1.438
H 1.855 1.709 0.436
H -1.095 -2.908 -0.198
F 0.486 -2.490 -4.450
H -0.065 -1.389 1.505
C 0.772 1.015 3.408
N 0.378 -0.724 -2.275
H 1.617 0.416 3.724
F -1.452 -3.396 -4.632
F -1.283 -1.264 -4.455
C 0.815 -0.102 0.012
C 0.931 0.083 -1.356
N -0.918 2.521 0.598
C -0.509 -2.047 -0.479
N -0.025 1.442 4.400
C -0.775 -2.418 -4.052
C 0.567 1.306 2.081
C 0.067 -1.203 0.447
H -0.658 1.949 -0.187
O -0.910 -2.610 -2.710
H -1.829 2.947 0.546
C -0.310 -1.743 -1.827

Structure: Nc1nnncc1Cc1ccc(OC(F)(F)F)nc1

24
C7H4F4N8O
C 1.150 -0.615 -1.059
C 2.054 -2.365 -2.593
O 2.023 0.183 -1.274
C 0.108 2.604 1.388
N 0.162 -2.814 -1.553
F -3.125 0.158 3.421
H -1.376 3.416 2.744
H -0.579 -1.278 -0.220
F -4.132 1.140 1.791
N 0.064 -0.498 -0.237
N 1.156 -1.873 -1.700
H 3.666 -2.106 -3.753
C -3.140 1.253 2.668
N 1.645 -3.554 -2.985
C -0.288 0.583 0.552
N 0.480 -3.783 -2.317
F -3.408 2.293 3.460
N 3.185 -1.738 -2.955
H 3.273 -0.765 -2.718
C -1.075 2.595 2.116
N -1.446 0.425 1.184
F 0.893 3.662 1.467
C -1.815 1.442 1.959
N 0.525 1.637 0.615

Structure: Nc1nnnn1C(=O)Nc1nc(F)cc(C(F)(F)F)n1

50
C15H27N7O
H -2.078 1.941 0.209
H 0.557 -3.026 0.449
C -0.085 0.297 -3.603
H 0.268 -2.765 2.588
C 0.627 1.875 3.295
H 1.490 -0.628 2.386
H -1.877 2.482 1.860
H 1.934 1.971 1.556
H 0.200 2.762 -0.362
H 0.254 0.710 0.676
C -0.634 0.794 1.315
C -0.289 -1.830 2.540
H 0.845 -0.762 4.020
H -1.152 -1.923 3.204
H -1.593 -3.839 -1.461
C 0.565 -0.643 2.971
O -0.981 -4.332 -2.012
H -1.856 -0.383 -0.052
C 0.634 3.708 1.516
C 0.639 -2.528 -2.024
H 1.316 4.394 1.011
H 2.049 -0.925 -2.302
N -0.111 -1.751 -1.052
N -0.194 0.900 -2.375
H 2.124 -2.181 -3.553
H 1.288 1.511 4.085
H 0.095 4.302 2.260
N -0.608 0.699 -4.743
C -0.062 -2.174 0.158
N 0.655 -0.802 -3.821
H -2.392 -0.424 1.632
H -0.891 1.628 -2.386
C -1.328 2.117 0.986
H -0.048 2.585 3.778
N -0.167 -0.189 -5.674
H 1.351 -3.199 -1.524
H -0.923 4.028 0.088
H 2.256 3.162 2.790
C -0.356 3.182 0.482
H 0.249 -3.975 -3.571
H -1.100 0.614 3.380
N 0.578 -1.093 -5.147
C 1.456 -1.601 -2.919
N -0.783 -1.652 1.183
C -0.185 0.676 2.776
C 1.449 2.651 2.263
H -0.338 0.210 -1.641
H -1.024 -2.766 -3.376
C -1.514 -0.411 0.980
C -0.313 -3.397 -2.838

Structure: Nc1nnnn1C[C@H](CO)/N=C/N1CC[C@H]2CCCCC[C@@H]2C1

50
C15H27N7O
H 0.794 1.350 -1.983
H -2.855 1.274 -1.109
C 0.784 1.876 0.113
H 0.440 -0.074 0.989
H -0.478 1.233 1.757
H -1.901 3.618 -1.210
H -2.500 -4.742 1.431
H 1.942 5.054 -2.311
H -2.365 -3.246 2.378
N -0.110 -5.488 1.716
N 1.069 -5.545 2.229
H 1.024 -1.962 3.568
H 1.560 2.154 0.834
N -1.236 0.515 -0.057
H 3.193 3.697 -0.470
N 1.392 -4.385 2.854
O -1.453 -5.090 -0.961
C 0.696 4.326 -0.747
C -2.082 1.635 -0.431
H 3.569 1.416 -0.772
H -0.933 2.430 -2.065
C -1.024 -3.759 -0.768
H -2.582 2.032 0.463
C -1.851 -3.027 0.293
H 1.556 0.178 -0.959
C -1.916 -3.838 1.581
H 3.104 1.435 -2.454
C -0.110 0.844 0.798
H -1.015 -5.636 -0.298
H -2.628 -0.845 -0.709
N -1.244 -1.734 0.565
H 3.763 3.631 -2.114
C -1.745 -0.741 -0.071
H 1.274 4.775 0.066
H -0.043 5.075 -1.044
N 0.169 -2.326 3.178
C 2.930 3.344 -1.471
H -0.491 3.445 0.767
H -1.136 -3.237 -1.718
H 0.031 -3.712 -0.487
C 2.829 1.816 -1.468
N -0.604 -4.261 2.023
C 1.453 1.253 -1.120
H -2.880 -2.926 -0.075
C 1.662 4.079 -1.907
H 1.168 3.546 -2.724
C -0.069 3.122 -0.194
C -1.262 2.744 -1.073
C 0.343 -3.599 2.702
H -0.233 -1.725 2.464

Structure: Nc1nnnn1C[C@H](CO)/N=C/N1CC[C@@H]2CCCCC[C@@H]2C1

15
C3H3N7OS
N -1.282 2.044 -1.690
C -0.812 1.546 -0.498
N 2.525 -1.219 0.806
C 0.391 -1.278 0.811
O -2.150 0.075 -1.435
N 1.409 -0.452 0.921
S -1.308 -0.871 0.915
H 0.415 3.066 -0.135
N 2.218 -2.462 0.653
H 0.392 -3.388 0.511
N -2.066 1.214 -2.234
N 0.877 -2.518 0.647
C -1.377 0.315 -0.348
N 0.031 2.252 0.317
H 0.737 1.677 0.759

Structure: Nc1nnoc1Sc1nnn[nH]1